**Conformers, computed (gas phase, atoms numbered as in the SMILES, hydrogens last, ±0.4 kJ/mol)**

**NC[C@@H]1CCC=C1c1cccs1**

conformer: shape | ΔE (kJ/mol)
1: H13-N1-C2-C3 66°; N1-C2-C3-C4 57°; C6-C7-C8-C9 170° | 0.00
2: H13-N1-C2-C3 66°; N1-C2-C3-C4 56°; C6-C7-C8-C9 -21° | 3.35
3: H13-N1-C2-C3 69°; N1-C2-C3-C4 -75°; C6-C7-C8-C9 171° | 4.17
4: H13-N1-C2-C3 60°; N1-C2-C3-C4 68°; C6-C7-C8-C9 153° | 5.51
5: H13-N1-C2-C3 -61°; N1-C2-C3-C4 -73°; C6-C7-C8-C9 -13° | 7.33

**Nc1ccc(C2=CCC[C@@H]2[C@H]2CO2)cc1**

1: H16-N1-C2-C3 -28°; C4-C5-C6-C7 27°; C9-C10-C11-C12 77° | 0.00
2: H16-N1-C2-C3 -26°; C4-C5-C6-C7 -173°; C9-C10-C11-C12 -127° | 0.47
3: H16-N1-C2-C3 -157°; C4-C5-C6-C7 15°; C9-C10-C11-C12 -128° | 0.69
4: H16-N1-C2-C3 157°; C4-C5-C6-C7 20°; C9-C10-C11-C12 -22° | 1.01
5: H16-N1-C2-C3 26°; C4-C5-C6-C7 32°; C9-C10-C11-C12 -44° | 6.16

**Nc1ccc(C2=CCC[C@@H]2CO)cc1**

1: H15-N1-C2-C3 27°; C4-C5-C6-C7 21°; C9-C10-C11-O12 -55°; C10-C11-O12-H27 -54° | 0.00
2: H15-N1-C2-C3 26°; C4-C5-C6-C7 36°; C9-C10-C11-O12 -62°; C10-C11-O12-H27 -61° | 2.13
3: H15-N1-C2-C3 -27°; C4-C5-C6-C7 25°; C9-C10-C11-O12 178°; C10-C11-O12-H27 56° | 3.73
4: H15-N1-C2-C3 156°; C4-C5-C6-C7 -161°; C9-C10-C11-O12 70°; C10-C11-O12-H27 180° | 5.13
5: H15-N1-C2-C3 27°; C4-C5-C6-C7 36°; C9-C10-C11-O12 63°; C10-C11-O12-H27 179° | 7.80

**Nc1ccc([C@@H]2C=CCC2)cc1**

1: H13-N1-C2-C3 -156°; C4-C5-C6-C7 48° | 0.00
2: H13-N1-C2-C3 156°; C4-C5-C6-C7 -141° | 1.05